Computed positions (Å) and forces (eV/Å, ±0.009), a distorted molecule. Atoms in the order of the SMILES, hydrogens last

**C=CCC[C@H](O)SC**

Energy above the relaxed shape: 0.233 eV

atom x y z Fx Fy Fz
C1 -1.747 0.045 -2.335 0.183 -0.752 0.558
C2 -1.443 -0.997 -1.549 0.202 -0.010 -0.143
C3 -0.031 -1.478 -1.282 -1.061 0.391 -1.635
C4 0.341 -1.333 0.130 0.273 0.284 2.605
C5 0.493 0.135 0.580 -2.632 -0.418 -0.169
O6 1.422 0.826 -0.163 0.868 0.400 -0.295
S7 0.806 0.192 2.372 -0.257 -0.059 -0.459
C8 0.660 1.965 2.577 0.944 0.707 -0.044
H9 -2.772 0.321 -2.469 -0.302 0.239 -0.190
H10 -0.971 0.601 -2.837 0.004 0.116 -0.033
H11 -2.231 -1.580 -1.053 0.206 0.370 -0.196
H12 0.015 -2.510 -1.597 0.132 -0.460 0.042
H13 0.660 -0.930 -1.925 0.006 0.059 0.068
H14 -0.392 -1.799 0.835 0.393 0.206 -0.672
H15 1.293 -1.810 0.338 0.304 -0.303 -0.009
H16 -0.520 0.624 0.367 1.401 -0.347 0.427
H17 2.282 0.470 0.086 0.033 0.129 -0.139
H18 1.405 2.476 1.915 -0.765 -0.364 0.583
H19 0.931 2.152 3.618 0.042 0.103 -0.109
H20 -0.339 2.372 2.421 0.026 -0.292 -0.189